**Acidities (calculated, gas phase, 298.15 K, ±0.02 eV)**

CC(=O)C(NC(=O)c1ccccc1)C1CC1:

ion formed,atom,deprotonation enthalpy (eV)
CC(=O)C([N-]C(=O)c1ccccc1)C1CC1,N,14.934
CC(=O)[C-](NC(=O)c1ccccc1)C1CC1,C,15.315
[CH2-]C(=O)C(NC(=O)c1ccccc1)C1CC1,C,15.322

COC(C)NC(=O)c1ccccc1:

ion formed,atom,deprotonation enthalpy (eV)
COC(C)[N-]C(=O)c1ccccc1,N,15.115

C#Cc1cccc(CCS)c1:

ion formed,atom,deprotonation enthalpy (eV)
C#Cc1cccc(CC[S-])c1,S,15.149
[C-]#Cc1cccc(CCS)c1,C,15.989

OCCC1CC2SNCC2S1:

ion formed,atom,deprotonation enthalpy (eV)
OCCC1CC2S[N-]CC2S1,N,15.677
[O-]CCC1CC2SNCC2S1,O,15.755

NCNC(=O)NCC(F)(F)F:

ion formed,atom,deprotonation enthalpy (eV)
NCNC(=O)[N-]CC(F)(F)F,N,15.023
NC[N-]C(=O)NCC(F)(F)F,N,15.243

NCc1ccc2ccc(Br)nc2c1:

ion formed,atom,deprotonation enthalpy (eV)
[NH-]Cc1ccc2ccc(Br)nc2c1,N,16.497

CN(C)c1ncc[nH]1:

ion formed,atom,deprotonation enthalpy (eV)
CN(C)c1ncc[n-]1,N,15.112